Computed tautomeric equilibria (gas phase, 298.15 K, ±0.014 to 0.03 eV)

tautomer A: tautomer B | ΔH (A to B) (eV) | ΔG (A to B) (eV) | B at equilibrium (%)
C1Cc2[nH]nnc21: C1Cc2n[nH]nc21 | -0.171 | -0.148 | >99
C1Cc2[nH]nnc2N1: C1Cc2n[nH]nc2N1 | -0.291 | -0.295 | >99
C1CC2=NNNC2=N1: C1Cc2n[nH]nc2N1 | -0.834 | -0.826 | >99
C1CC2N=NN=C2N1: C1Cc2n[nH]nc2N1 | -0.698 | -0.700 | >99
C1Cc2nn[nH]c2N1: C1Cc2n[nH]nc2N1 | -0.310 | -0.309 | >99
C1Cc2n[nH]nc2CN1: C1Cc2nn[nH]c2CN1 | 0.187 | 0.185 | <1
C1Cc2[nH]nnc2CN1: C1Cc2nn[nH]c2CN1 | 0.010 | 0.010 | 40
C1NC2c3n[nH]nc3CCC2S1: C1NC2c3nn[nH]c3CCC2S1 | 0.137 | 0.129 | <1
C1NC2c3[nH]nnc3CCC2S1: C1NC2c3nn[nH]c3CCC2S1 | 0.048 | 0.049 | 13
C1NCc2n[nH]nc2O1: C1NCc2nn[nH]c2O1 | 0.205 | 0.203 | <1
C1NCc2[nH]nnc2O1: C1NCc2nn[nH]c2O1 | -0.048 | -0.050 | 87
C1N=C2ONN=C2CN1: C1NCc2nnoc2N1 | -0.747 | -0.764 | >99
C1N=C2NNN=C12: C1Nc2[nH]nnc21 | -0.683 | -0.681 | >99
C1Nc2nn[nH]c21: C1Nc2[nH]nnc21 | 0.032 | 0.030 | 24
C1Nc2n[nH]nc21: C1Nc2[nH]nnc21 | 0.241 | 0.243 | <1
C1N=C2SNN=C2N1: C1Nc2nnsc2N1 | 0.056 | 0.068 | 7
C1N=C2NNSC2=N1: C1Nc2nnsc2N1 | -0.187 | -0.188 | >99
C1N=C2SNN=C2C2CCC2S1: C1Nc2snnc2C2CCC2S1 | -0.591 | -0.591 | >99
C=C(C(=O)N=C1CC=NO1)c1cccc(Cl)c1: C=C(C(=O)Nc1ccno1)c1cccc(Cl)c1 | -0.661 | -0.663 | >99
C=C(C(O)=Nc1ccno1)c1cccc(Cl)c1: C=C(C(=O)Nc1ccno1)c1cccc(Cl)c1 | -0.377 | -0.386 | >99
C=C(C(=O)N=c1cc[nH]o1)c1cccc(Cl)c1: C=C(C(=O)Nc1ccno1)c1cccc(Cl)c1 | -0.913 | -0.920 | >99